Bond strengths (calculated, isolated molecules, 298.15 K, ±0.6 kcal/mol):

C[Si](C)(C)N1CCCC(CC23CCCCC2CCCO3)C1

bond: radicals formed; bond dissociation enthalpy (kcal/mol)
- C-H: [CH2][Si](C)(C)N1CCCC(CC23CCCCC2CCCO3)C1 + hydrogen atom, [H]; 104.0
- C-H: C[Si](C)(C)N1CCCC(CC23[CH]CCCC2CCCO3)C1 + hydrogen atom, [H]; 102.3
- C-H: C[Si](C)(C)N1CCCC(CC23CCC[CH]C2CCCO3)C1 + hydrogen atom, [H]; 102.0
- C-H: C[Si](C)(C)N1CCCC(CC23CC[CH]CC2CCCO3)C1 + hydrogen atom, [H]; 101.9
- C-H: C[Si](C)(C)N1CCCC(CC23C[CH]CCC2CCCO3)C1 + hydrogen atom, [H]; 101.4
- C-H: C[Si](C)(C)N1CCCC(CC23CCCCC2[CH]CCO3)C1 + hydrogen atom, [H]; 100.5
- C-H: C[Si](C)(C)N1C[CH]CC(CC23CCCCC2CCCO3)C1 + hydrogen atom, [H]; 99.6
- N-Si: C[Si](C)C + C1C[N]CC(CC23CCCCC2CCCO3)C1; 99.0
- C-H: C[Si](C)(C)N1CCCC(CC23CCCCC2C[CH]CO3)C1 + hydrogen atom, [H]; 98.1
- C-H: C[Si](C)(C)N1CC[CH]C(CC23CCCCC2CCCO3)C1 + hydrogen atom, [H]; 98.1
- C-H: C[Si](C)(C)N1CCC[C](CC23CCCCC2CCCO3)C1 + hydrogen atom, [H]; 97.3
- C-H: C[Si](C)(C)N1CCCC(CC23CCCC[C]2CCCO3)C1 + hydrogen atom, [H]; 97.2
- C-H: C[Si](C)(C)N1[CH]C(CC23CCCCC2CCCO3)CCC1 + hydrogen atom, [H]; 96.4
- C-H: C[Si](C)(C)N1CCCC(CC23CCCCC2CC[CH]O3)C1 + hydrogen atom, [H]; 95.8
- C-H: C[Si](C)(C)N1CCCC([CH]C23CCCCC2CCCO3)C1 + hydrogen atom, [H]; 95.5
- C-H: C[Si](C)(C)N1[CH]CCC(CC23CCCCC2CCCO3)C1 + hydrogen atom, [H]; 94.3
- C-Si: methyl radical, [CH3] + C[Si](C)N1CCCC(CC23CCCCC2CCCO3)C1; 94.2
- C-C: C[Si](C)(C)N1C[CH]CCC1 + [CH2]C12CCCCC1CCCO2; 87.6
- C-C: [CH2]C1CCCN([Si](C)(C)C)C1 + C1CCC2CCCO[C]2C1; 81.2

C[Si](C)(C)N1CCCC1

- C-H: [CH2][Si](C)(C)N1CCCC1 + hydrogen atom, [H]; 101.1
- C-H: C[Si](C)(C)N1C[CH]CC1 + hydrogen atom, [H]; 97.4
- N-Si: C[Si](C)C + C1CC[N]C1; 95.9
- C-Si: methyl radical, [CH3] + C[Si](C)N1CCCC1; 90.7
- C-H: C[Si](C)(C)N1[CH]CCC1 + hydrogen atom, [H]; 88.9

C[Si](C)(C)N1CCCS1

- C-H: [CH2][Si](C)(C)N1CCCS1 + hydrogen atom, [H]; 100.9
- C-H: C[Si](C)(C)N1C[CH]CS1 + hydrogen atom, [H]; 98.0
- C-Si: methyl radical, [CH3] + C[Si](C)N1CCCS1; 92.1
- C-H: C[Si](C)(C)N1[CH]CCS1 + hydrogen atom, [H]; 91.5
- C-H: C[Si](C)(C)N1CC[CH]S1 + hydrogen atom, [H]; 91.2
- N-Si: C[Si](C)C + C1C[N]SC1; 82.8

C[Si](C)(C)N1CCc2cnoc2C1

- C-H: C[Si](C)(C)N1CCc2[c]noc2C1 + hydrogen atom, [H]; 116.2
- C-H: [CH2][Si](C)(C)N1CCc2cnoc2C1 + hydrogen atom, [H]; 100.9
- N-Si: C[Si](C)C + c1noc2c1CC[N]C2; 99.9
- C-H: C[Si](C)(C)N1[CH]Cc2cnoc2C1 + hydrogen atom, [H]; 92.5
- C-Si: methyl radical, [CH3] + C[Si](C)N1CCc2cnoc2C1; 91.4
- C-H: C[Si](C)(C)N1C[CH]c2cnoc2C1 + hydrogen atom, [H]; 91.3
- C-H: C[Si](C)(C)N1[CH]c2oncc2CC1 + hydrogen atom, [H]; 78.1

C[Si](C)(C)NC(=O)C1C(NCC2CCCCC2)C1C(N)=O

- N-Si: C[Si](C)C + [NH]C(=O)C1C(NCC2CCCCC2)C1C(N)=O; 120.6
- N-H: C[Si](C)(C)NC(=O)C1C(NCC2CCCCC2)C1C([NH])=O + hydrogen atom, [H]; 113.6
- N-H: C[Si](C)(C)[N]C(=O)C1C(NCC2CCCCC2)C1C(N)=O + hydrogen atom, [H]; 111.9
- C-N: C[Si](C)(C)[NH] + NC(=O)C1C([C]=O)C1NCC1CCCCC1; 109.1
- C-H: C[Si](C)(C)NC(=O)[C]1C(NCC2CCCCC2)C1C(N)=O + hydrogen atom, [H]; 107.9
- C-H: C[Si](C)(C)NC(=O)C1[C](C(N)=O)C1NCC1CCCCC1 + hydrogen atom, [H]; 107.7
- C-H: [CH2][Si](C)(C)NC(=O)C1C(NCC2CCCCC2)C1C(N)=O + hydrogen atom, [H]; 102.7
- C-N: C[Si](C)(C)NC(=O)C1C([C]=O)C1NCC1CCCCC1 + amino radical, [NH2]; 102.3
- C-H: C[Si](C)(C)NC(=O)C1C(NCC2[CH]CCCC2)C1C(N)=O + hydrogen atom, [H]; 100.6
- C-C: C[Si](C)(C)NC(=O)C1[CH]C1NCC1CCCCC1 + N[C]=O; 100.4
- C-H: C[Si](C)(C)NC(=O)C1C(NCC2C[CH]CCC2)C1C(N)=O + hydrogen atom, [H]; 100.3
- C-H: C[Si](C)(C)NC(=O)C1[C](NCC2CCCCC2)C1C(N)=O + hydrogen atom, [H]; 99.9
- C-H: C[Si](C)(C)NC(=O)C1C(NCC2CC[CH]CC2)C1C(N)=O + hydrogen atom, [H]; 99.9
- C-C: C[Si](C)(C)N[C]=O + NC(=O)C1[CH]C1NCC1CCCCC1; 98.6
- C-H: C[Si](C)(C)NC(=O)C1C(NC[C]2CCCCC2)C1C(N)=O + hydrogen atom, [H]; 97.5
- C-Si: methyl radical, [CH3] + C[Si](C)NC(=O)C1C(NCC2CCCCC2)C1C(N)=O; 95.6
- C-N: C[Si](C)(C)NC(=O)C1[CH]C1C(N)=O + [NH]CC1CCCCC1; 95.2
- C-H: C[Si](C)(C)NC(=O)C1C(N[CH]C2CCCCC2)C1C(N)=O + hydrogen atom, [H]; 93.7
- N-H: C[Si](C)(C)NC(=O)C1C([N]CC2CCCCC2)C1C(N)=O + hydrogen atom, [H]; 92.5
- C-C: [CH2]NC1C(C(N)=O)C1C(=O)N[Si](C)(C)C + [CH]1CCCCC1; 85.4
- C-N: C[Si](C)(C)NC(=O)C1C([NH])C1C(N)=O + [CH2]C1CCCCC1; 80.9

C[Si](C)(C)NC(=O)c1nsc(N)n1

- N-Si: C[Si](C)C + [NH]C(=O)c1nsc(N)n1; 122.7
- N-H: C[Si](C)(C)[N]C(=O)c1nsc(N)n1 + hydrogen atom, [H]; 113.7
- C-N: C[Si](C)(C)[NH] + Nc1nc([C]=O)ns1; 111.0
- C-N: C[Si](C)(C)NC(=O)c1n[c]sn1 + amino radical, [NH2]; 109.4
- C-H: [CH2][Si](C)(C)NC(=O)c1nsc(N)n1 + hydrogen atom, [H]; 101.8
- C-C: C[Si](C)(C)N[C]=O + Nc1n[c]ns1; 100.5
- N-H: C[Si](C)(C)NC(=O)c1nsc([NH])n1 + hydrogen atom, [H]; 94.9
- C-Si: methyl radical, [CH3] + C[Si](C)NC(=O)c1nsc(N)n1; 94.5